Computed positions (Å), a relaxed molecule. Atoms in the order of the SMILES, hydrogens last

atom x y z
O1 2.677 2.104 2.263
C2 2.992 1.578 0.977
C3 1.883 1.969 0.026
C4 0.517 1.438 0.429
C5 -0.594 1.777 -0.562
C6 -1.750 0.880 -0.123
C7 -1.084 -0.420 0.411
C8 -1.374 -1.639 -0.407
C9 -1.914 -2.826 0.004
C10 -2.046 -3.780 -1.045
C11 -1.605 -3.300 -2.241
S12 -1.026 -1.692 -2.098
C13 0.427 -0.086 0.495
H14 3.388 1.877 2.863
H15 3.944 1.980 0.623
H16 3.080 0.489 1.024
H17 2.137 1.589 -0.969
H18 1.850 3.059 -0.044
H19 0.252 1.854 1.405
H20 -0.856 2.835 -0.571
H21 -0.266 1.507 -1.571
H22 -2.299 1.362 0.687
H23 -2.461 0.674 -0.921
H24 -1.462 -0.632 1.412
H25 -2.206 -3.005 1.029
H26 -2.447 -4.773 -0.915
H27 -1.586 -3.798 -3.196
H28 0.943 -0.510 -0.371
H29 0.884 -0.511 1.389

Bonds of each atom but hydrogen, with their lengths:
O1: C2 1.425, H14 0.958
C2: O1 1.425, C3 1.512, H15 1.092, H16 1.094
C3: C2 1.512, C4 1.520, H17 1.095, H18 1.093
C4: C3 1.520, C5 1.527, C13 1.528, H19 1.094
C5: C4 1.527, C6 1.528, H20 1.090, H21 1.095
C6: C5 1.528, C7 1.555, H22 1.091, H23 1.088
C7: C6 1.555, C8 1.496, C13 1.550, H24 1.091
C8: C7 1.496, C9 1.367, S12 1.727
C9: C8 1.367, C10 1.424, H25 1.081
C10: C9 1.424, C11 1.362, H26 1.079
C11: C10 1.362, S12 1.715, H27 1.077
S12: C8 1.727, C11 1.715
C13: C4 1.528, C7 1.550, H28 1.094, H29 1.090

Aromatic bonds: C8:C9, C8:S12, C9:C10, C10:C11, C11:S12

C7 [C@@H]: H24, C8, C13 clockwise seen from C6

SMILES: OCC[C@H]1CC[C@@H](c2cccs2)C1